Computed vibrations (gas phase, harmonic)

C[C@]1(B(O)O)[C@H](F)S[C@H](O)[C@H]1F, C5H9BF2O3S:

Vibrational wavenumbers, cm⁻¹: 51, 71, 91, 148, 184, 214, 235, 253, 263, 308, 326, 353, 369, 399, 439, 466, 485, 527, 569, 640, 678, 688, 744, 772, 798, 936, 977, 1009, 1023, 1035, 1050, 1084, 1127, 1140, 1169, 1213, 1221, 1259, 1295, 1329, 1359, 1391, 1396, 1419, 1433, 1451, 1508, 1509, 3042, 3070, 3104, 3122, 3128, 3136, 3801, 3830, 3855
Zero-point energy: 97.9 kcal/mol
Entropy at 298.15 K (vibrations below 60 cm^-1 counted as 60): 456.5 J/(mol K)
Rotational constants (GHz): 0.975, 0.771, 0.660

C[C@]1(B(O)O)[C@@H](F)S[C@H](O)[C@H]1F, C5H9BF2O3S:

Vibrational wavenumbers, cm⁻¹: 52, 78, 90, 129, 164, 184, 230, 256, 264, 297, 329, 339, 360, 383, 455, 496, 521, 566, 584, 592, 660, 676, 718, 783, 854, 923, 950, 1014, 1030, 1033, 1056, 1068, 1088, 1120, 1164, 1206, 1223, 1247, 1287, 1334, 1355, 1376, 1382, 1417, 1422, 1452, 1500, 1516, 3047, 3096, 3107, 3116, 3118, 3143, 3828, 3840, 3851
Zero-point energy: 97.7 kcal/mol
Entropy at 298.15 K (vibrations below 60 cm^-1 counted as 60): 458.7 J/(mol K)
Rotational constants (GHz): 1.248, 0.651, 0.628

C[C@]1(B(O)O)[C@@H](F)S[C@@H](O)[C@H]1F, C5H9BF2O3S:

Vibrational wavenumbers, cm⁻¹: 51, 82, 104, 128, 177, 207, 260, 266, 280, 309, 330, 340, 383, 410, 438, 502, 523, 553, 584, 639, 664, 685, 722, 774, 847, 916, 941, 988, 1025, 1030, 1050, 1076, 1104, 1141, 1174, 1221, 1247, 1252, 1299, 1330, 1357, 1372, 1388, 1421, 1448, 1452, 1505, 1516, 3042, 3088, 3109, 3112, 3116, 3142, 3802, 3848, 3851
Zero-point energy: 98.1 kcal/mol
Entropy at 298.15 K (vibrations below 60 cm^-1 counted as 60): 452.9 J/(mol K)
Rotational constants (GHz): 1.288, 0.666, 0.605

CC(C)c1ccccc1C(C)C, C12H18:

Vibrational wavenumbers, cm⁻¹: 19, 76, 103, 141, 171, 221, 246, 266, 272, 288, 291, 316, 325, 370, 441, 477, 529, 564, 566, 599, 717, 767, 775, 785, 883, 907, 919, 932, 936, 962, 974, 980, 997, 1054, 1071, 1096, 1105, 1142, 1146, 1173, 1180, 1190, 1218, 1265, 1302, 1314, 1339, 1351, 1379, 1397, 1402, 1403, 1421, 1421, 1485, 1491, 1492, 1497, 1499, 1508, 1511, 1517, 1520, 1532, 1624, 1652, 3026, 3027, 3036, 3036, 3049, 3068, 3103, 3103, 3109, 3110, 3110, 3112, 3117, 3118, 3178, 3188, 3198, 3206
Zero-point energy: 169.3 kcal/mol
Entropy at 298.15 K (vibrations below 60 cm^-1 counted as 60): 451.0 J/(mol K)
Rotational constants (GHz): 1.045, 0.870, 0.575

COc1nc(N)c2sc(N)nc2n1, C6H7N5OS:

Vibrational wavenumbers, cm⁻¹: 86, 108, 126, 189, 197, 241, 247, 288, 312, 334, 352, 388, 408, 465, 467, 500, 508, 599, 620, 630, 666, 699, 706, 752, 776, 807, 992, 1052, 1086, 1137, 1183, 1187, 1188, 1236, 1315, 1333, 1404, 1437, 1483, 1495, 1508, 1513, 1575, 1602, 1629, 1657, 1662, 3058, 3138, 3169, 3586, 3587, 3710, 3710
Zero-point energy: 91.6 kcal/mol
Entropy at 298.15 K (vibrations below 60 cm^-1 counted as 60): 438.3 J/(mol K)
Rotational constants (GHz): 1.296, 0.532, 0.378

C=C[C@H](C=O)S/C=C/CO, C7H10O2S:

Vibrational wavenumbers, cm⁻¹: 35, 50, 79, 85, 111, 131, 188, 223, 254, 278, 320, 338, 396, 410, 496, 594, 707, 760, 801, 830, 900, 944, 952, 962, 987, 1010, 1046, 1065, 1115, 1174, 1198, 1208, 1274, 1298, 1317, 1326, 1369, 1409, 1420, 1467, 1511, 1665, 1691, 1766, 2958, 3024, 3075, 3095, 3147, 3147, 3164, 3186, 3242, 3834
Zero-point energy: 98.7 kcal/mol
Entropy at 298.15 K (vibrations below 60 cm^-1 counted as 60): 459.7 J/(mol K)
Rotational constants (GHz): 1.564, 0.571, 0.547